## Calculated bond dissociation enthalpies of NCC(CCCl)OC(F)(F)F (gas phase, 298.15 K, from a machine-learned potential, ±2 kJ/mol)

| bond | radicals formed | bond dissociation enthalpy (kJ/mol) |
| --- | --- | --- |
| C-N | [NH2] + [CH2]C(CCCl)OC(F)(F)F | 365.1 |
| C-C | [CH2]N + FC(F)(F)O[CH]CCCl | 350.4 |
| C-C | NC[CH]OC(F)(F)F + [CH2]CCl | 377.0 |
| C-C | [CH2]C(CN)OC(F)(F)F + [CH2]Cl | 375.6 |
| C-Cl | [CH2]CC(CN)OC(F)(F)F + [Cl] | 357.0 |
| C-O | NC[CH]CCCl + [O]C(F)(F)F | 421.0 |
| C-O | NCC([O])CCCl + F[C](F)F | 441.4 |
| C-F | NCC(CCCl)O[C](F)F + [F] | 535.6 |
| N-H | [NH]CC(CCCl)OC(F)(F)F + [H] | 420.0 |
| C-H | N[CH]C(CCCl)OC(F)(F)F + [H] | 384.9 |
| C-H | NC[C](CCCl)OC(F)(F)F + [H] | 417.3 |
| C-H | NCC([CH]CCl)OC(F)(F)F + [H] | 418.8 |
| C-H | NCC(C[CH]Cl)OC(F)(F)F + [H] | 408.7 |